## Calculated conformers of COC(COC(C)=O)(OC)OC (gas phase, atoms numbered as in the SMILES, hydrogens last, ±0.1 kcal/mol)

conformer: shape, energy above the lowest (kcal/mol)
1: C1-O2-C3-C4 -172°; O2-C3-C4-O5 178°; C3-C4-O5-C6 105°; C4-O5-C6-C7 -176°; O2-C3-O9-C10 154°, 0.00
2: C1-O2-C3-C4 -61°; O2-C3-C4-O5 -174°; C3-C4-O5-C6 98°; C4-O5-C6-C7 -172°; O2-C3-O9-C10 64°, 0.25
3: C1-O2-C3-C4 -77°; O2-C3-C4-O5 -55°; C3-C4-O5-C6 99°; C4-O5-C6-C7 -174°; O2-C3-O9-C10 176°, 0.27
4: C1-O2-C3-C4 -53°; O2-C3-C4-O5 -51°; C3-C4-O5-C6 179°; C4-O5-C6-C7 180°; O2-C3-O9-C10 62°, 0.73
5: C1-O2-C3-C4 -54°; O2-C3-C4-O5 -58°; C3-C4-O5-C6 180°; C4-O5-C6-C7 -180°; O2-C3-O9-C10 57°, 0.92